Vibrations, computed (gas phase, harmonic)

COCCN(C=O)COc1ccccc1, C11H15NO3:

Vibrational wavenumbers, cm⁻¹: 26, 30, 38, 53, 76, 100, 133, 148, 206, 236, 259, 306, 328, 372, 406, 419, 422, 490, 516, 572, 594, 625, 707, 720, 786, 807, 832, 846, 868, 925, 984, 1003, 1010, 1012, 1025, 1030, 1042, 1055, 1090, 1092, 1112, 1169, 1172, 1180, 1188, 1208, 1234, 1255, 1284, 1298, 1313, 1343, 1346, 1397, 1419, 1425, 1436, 1459, 1482, 1486, 1486, 1500, 1509, 1512, 1527, 1531, 1637, 1644, 1749, 2990, 2996, 2999, 3039, 3052, 3056, 3069, 3126, 3141, 3154, 3184, 3191, 3199, 3205, 3213
Zero-point energy: 658.6 kJ/mol
Entropy at 298.15 K (vibrations below 60 cm^-1 counted as 60): 514.4 J/(mol K)
Rotational constants (GHz): 1.391, 0.302, 0.275

CC(C)c1cccc(C(=O)CC(F)(F)F)c1, C12H13F3O:

Vibrational wavenumbers, cm⁻¹: 22, 31, 48, 81, 108, 117, 160, 165, 190, 235, 258, 304, 317, 320, 343, 357, 415, 466, 467, 520, 537, 554, 570, 628, 643, 686, 710, 771, 804, 860, 874, 923, 923, 934, 936, 965, 975, 998, 1016, 1036, 1096, 1116, 1141, 1142, 1146, 1179, 1193, 1222, 1267, 1306, 1308, 1322, 1348, 1351, 1382, 1404, 1412, 1423, 1463, 1475, 1493, 1498, 1510, 1513, 1525, 1633, 1650, 1757, 3034, 3034, 3036, 3074, 3109, 3114, 3117, 3119, 3126, 3174, 3193, 3194, 3208
Zero-point energy: 598.6 kJ/mol
Entropy at 298.15 K (vibrations below 60 cm^-1 counted as 60): 521.4 J/(mol K)
Rotational constants (GHz): 1.165, 0.226, 0.205